Geometry and vibrations (computed, gas phase, Å, at the energy minimum)

FC(F)(F)OCP, C2H4F3OP

11
FC(F)(F)OCP C2H4F3OP
F 0.046 0.083 -2.284
F -1.265 1.435 -1.260
C -0.394 -0.630 0.355
H -0.367 -1.437 -0.376
H 0.382 0.001 2.574
C -0.006 0.983 -1.295
H -1.427 -0.313 0.490
F 0.789 1.989 -1.607
H 1.600 -1.328 1.563
O 0.392 0.478 -0.120
P 0.249 -1.260 1.959

Harmonic vibrations (cm^-1): 38, 108, 163, 234, 268, 432, 440, 590, 621, 669, 679, 735, 847, 918, 1016, 1071, 1130, 1193, 1259, 1281, 1303, 1378, 1494, 2433, 2442, 3062, 3120
Zero-point energy: 173 kJ/mol
Entropy at 298.15 K (vibrations below 60 cm^-1 counted as 60): 364.0 J/(mol K)
Rotational constants (GHz): 4.950, 1.034, 1.019

FC(F)(F)O[P@@H]CBr, C2H3BrF3OP

11
FC(F)(F)O[P@@H]CBr C2H3BrF3OP
H -1.097 -1.761 0.545
F 0.825 2.050 1.952
Br -1.190 -2.691 -1.775
C 0.874 1.554 0.728
O -0.275 0.908 0.477
F 1.933 0.737 0.651
H 0.545 -2.006 -0.125
C -0.456 -1.634 -0.321
F 1.092 2.556 -0.122
H -1.825 0.213 -1.022
P -0.426 0.073 -0.989

Harmonic vibrations (cm^-1): 31, 48, 74, 129, 187, 212, 403, 448, 545, 624, 638, 660, 720, 772, 780, 915, 962, 1009, 1088, 1170, 1207, 1262, 1305, 1454, 2446, 3104, 3183
Zero-point energy: 152 kJ/mol
Entropy at 298.15 K (vibrations below 60 cm^-1 counted as 60): 408.1 J/(mol K)
Rotational constants (GHz): 4.127, 0.390, 0.383

FC(F)(F)O[P@@H]Cc1ccccc1, C8H8F3OP

21
FC(F)(F)O[P@@H]Cc1ccccc1 C8H8F3OP
C -1.353 -0.681 1.234
H 1.352 0.758 1.466
C -3.468 0.221 0.517
O 3.146 0.117 0.226
H -3.535 0.930 -1.508
H -0.740 -1.137 2.002
C -2.926 0.480 -0.737
C -2.678 -0.360 1.503
F 3.665 0.260 -1.930
F 5.158 -0.276 -0.472
F 4.430 1.745 -0.579
C 4.078 0.462 -0.671
H -3.092 -0.565 2.480
H -1.182 0.357 -1.982
C -0.803 -0.435 -0.025
C 0.644 -0.741 -0.296
P 1.595 0.788 0.079
H 0.804 -0.989 -1.345
H -4.499 0.470 0.725
C -1.601 0.157 -1.004
H 1.006 -1.563 0.319

Harmonic vibrations (cm^-1): 22, 33, 40, 54, 79, 185, 192, 241, 342, 402, 410, 446, 488, 541, 568, 628, 630, 654, 710, 712, 749, 772, 803, 818, 859, 916, 930, 981, 988, 1007, 1007, 1019, 1050, 1093, 1138, 1175, 1198, 1200, 1208, 1244, 1261, 1307, 1332, 1362, 1474, 1488, 1532, 1632, 1652, 2427, 3062, 3124, 3171, 3175, 3189, 3199, 3210
Zero-point energy: 390 kJ/mol
Entropy at 298.15 K (vibrations below 60 cm^-1 counted as 60): 466.9 J/(mol K)
Rotational constants (GHz): 2.331, 0.272, 0.264

FC(F)(F)[P@@H]Cc1ccc(Cl)cc1, C8H7ClF3P

20
FC(F)(F)[P@@H]Cc1ccc(Cl)cc1 C8H7ClF3P
C -1.514 0.092 0.456
H -1.560 -0.488 1.369
F 3.591 -2.200 0.469
H -3.378 1.105 0.831
C -2.478 1.722 -1.011
H 0.340 -1.801 0.603
C -1.412 1.580 -1.890
F 2.260 -2.345 2.154
H 0.437 0.572 -2.264
C -2.539 0.984 0.163
Cl -3.749 2.835 -1.385
C -0.436 -0.073 -0.412
C -0.396 0.684 -1.582
H -1.383 2.163 -2.798
C 3.006 -1.485 1.443
H 1.085 -1.481 -0.967
C 0.683 -1.016 -0.067
H 1.409 0.244 1.925
P 2.059 -0.046 0.707
F 3.974 -1.046 2.257

Harmonic vibrations (cm^-1): 27, 28, 43, 65, 120, 147, 251, 278, 287, 333, 369, 400, 414, 445, 514, 527, 541, 643, 658, 702, 724, 750, 770, 826, 841, 850, 853, 960, 967, 981, 1036, 1114, 1121, 1146, 1166, 1169, 1197, 1200, 1220, 1256, 1310, 1338, 1439, 1478, 1531, 1622, 1646, 2427, 3064, 3128, 3179, 3179, 3213, 3214
Zero-point energy: 351 kJ/mol
Entropy at 298.15 K (vibrations below 60 cm^-1 counted as 60): 473.6 J/(mol K)
Rotational constants (GHz): 2.234, 0.203, 0.199

FC(F)(F)c1ccc(C[P@@H]C2CC2)cc1, C11H12F3P

27
FC(F)(F)c1ccc(C[P@@H]C2CC2)cc1 C11H12F3P
P -1.873 1.600 1.297
C -0.385 0.692 -0.945
C 1.949 0.991 -1.521
H -2.516 0.593 -0.789
C 2.099 -0.387 -1.636
F 3.620 -2.178 -1.518
F 4.444 -0.193 -1.684
C 0.714 1.522 -1.176
H -2.158 -2.054 2.027
H 2.793 1.642 -1.695
F 3.499 -1.114 -3.382
H -1.891 2.215 -1.032
C -2.416 -1.023 2.213
H -1.059 -1.343 -0.894
C -1.339 0.013 1.987
H -1.100 -0.899 3.994
H 1.135 -2.298 -1.504
H -2.385 0.392 3.916
C -1.790 -0.336 3.385
H -0.371 -0.370 1.691
C 1.015 -1.228 -1.414
H -3.431 -0.752 1.961
C -1.701 1.268 -0.526
H 0.602 2.594 -1.082
H -0.656 2.307 1.448
C -0.217 -0.687 -1.071
C 3.417 -0.967 -2.050

Harmonic vibrations (cm^-1): 9, 28, 46, 55, 86, 111, 162, 184, 243, 285, 312, 330, 348, 407, 419, 425, 512, 584, 588, 615, 643, 651, 682, 732, 763, 775, 787, 817, 837, 851, 855, 864, 920, 933, 965, 975, 989, 1037, 1057, 1078, 1087, 1091, 1121, 1138, 1165, 1174, 1204, 1205, 1205, 1222, 1223, 1257, 1321, 1336, 1349, 1359, 1448, 1463, 1473, 1507, 1558, 1627, 1666, 2390, 3048, 3101, 3139, 3147, 3162, 3178, 3180, 3209, 3210, 3228, 3242
Zero-point energy: 541 kJ/mol
Entropy at 298.15 K (vibrations below 60 cm^-1 counted as 60): 506.5 J/(mol K)
Rotational constants (GHz): 1.149, 0.236, 0.219

FC(F)CP, C2H5F2P

10
FC(F)CP C2H5F2P
H 0.948 -0.132 -1.347
H -1.385 -0.641 -0.493
H -0.808 1.890 -0.575
C 0.702 -0.031 -0.290
H 1.562 -0.380 0.282
C -0.464 -0.928 0.014
P 0.447 1.768 0.065
H -0.121 1.616 1.347
F -0.712 -0.953 1.349
F -0.171 -2.208 -0.351

Harmonic vibrations (cm^-1): 98, 181, 205, 372, 451, 562, 678, 738, 868, 933, 1062, 1090, 1122, 1152, 1240, 1273, 1390, 1424, 1461, 2405, 2435, 3067, 3094, 3126
Zero-point energy: 182 kJ/mol
Entropy at 298.15 K (vibrations below 60 cm^-1 counted as 60): 326.0 J/(mol K)
Rotational constants (GHz): 8.599, 2.084, 1.787